Computed binding of pairs of molecules (isolated molecules, best geometry found, against the relaxed molecules far apart, ±0.1 kcal/mol)

pair: binding energy (kcal/mol)
- CC(=S)S with CBr: 3.3
- NCCCCF with S: 3.8

13
CC(=S)S and CBr, binding energy 3.3 kcal/mol
C -0.908 -1.573 -0.936
C -1.186 -0.630 0.196
S -0.946 -0.981 1.765
S -1.812 0.941 -0.226
H -0.530 -2.514 -0.548
H -1.820 -1.750 -1.507
H -0.167 -1.131 -1.602
H -1.758 0.808 -1.559
C 1.783 1.448 1.053
Br 2.214 0.635 -0.652
H 1.970 0.708 1.821
H 0.737 1.725 1.024
H 2.423 2.313 1.170

19
NCCCCF and S, binding energy 3.8 kcal/mol
N 1.886 0.305 -0.779
C 0.615 -0.274 -0.353
C -0.402 0.718 0.198
C -1.690 0.036 0.642
C -2.684 1.038 1.172
F -3.848 0.395 1.569
H 1.734 1.003 -1.495
H 2.332 0.777 -0.003
H 0.184 -0.800 -1.207
H 0.831 -1.032 0.402
H -0.623 1.465 -0.570
H 0.044 1.254 1.040
H -2.139 -0.501 -0.196
H -1.477 -0.698 1.421
H -2.958 1.768 0.409
H -2.289 1.565 2.041
S 3.185 -2.868 -1.349
H 4.446 -2.588 -1.690
H 2.853 -1.565 -1.252